**Geometry, calculated (gas phase, Å, at the energy minimum)**

18
C7H6F3NO
N -0.52 -1.62 0.83
C 2.19 1.63 0.69
C -1.42 -2.14 -1.44
H 3.26 1.54 0.72
O 1.50 0.48 0.46
C 0.02 2.13 0.70
H 0.41 -1.63 1.25
C 1.34 2.67 0.83
H 1.61 3.70 1.02
H -0.92 2.66 0.76
F -1.46 -1.61 -2.67
H -1.82 0.01 0.28
C -0.39 -1.43 -0.61
C -0.78 -0.29 0.25
H 0.59 -1.42 -1.05
F -2.64 -2.06 -0.92
F -1.12 -3.43 -1.57
C 0.17 0.81 0.47
SMILES: FC(F)(F)[C@@H]1N[C@H]1c1ccco1